Geometry of c1cc(CO[C@]23CCC[C@H]2[C@H]2NCC[C@@H]2CS3)co1, C15H21NO2S, computed (gas phase, Å, at the energy minimum)

Rotational constants (GHz): 0.521, 0.225, 0.194

40
c1cc(CO[C@]23CCC[C@H]2[C@H]2NCC[C@@H]2CS3)co1 C15H21NO2S
H -0.5877 2.7119 -1.8057
H 1.9668 0.0278 -0.5179
H -0.3593 0.7049 -4.1636
H 2.3986 -2.5796 0.2187
H 3.3841 0.3682 1.3311
C -0.2513 -2.9079 2.0351
O -0.2886 0.8310 -1.0103
H -1.0626 -3.2249 1.3776
H 1.8021 2.6223 2.3070
S -0.8557 1.1976 1.6025
C -1.3944 0.7701 -3.8783
C -1.1690 1.8385 -1.4953
C -0.0592 -1.3948 1.9205
C 2.3545 0.6768 1.4955
H 0.5173 3.3119 0.4165
H 1.6263 2.5321 -0.7172
H 0.9237 -4.2446 0.7758
C -1.9248 1.2772 -2.6441
H 0.2484 -1.5824 -0.1678
N 1.8503 -2.3273 1.0293
C 0.3417 1.1250 0.2150
H 3.1072 2.7170 1.1397
C 0.8553 -1.3078 0.7110
C -3.2694 1.1372 -2.7392
H -1.9742 -0.6180 2.5908
H -1.8526 -0.8603 0.8418
C 1.1378 2.4307 0.2550
C -1.3031 -0.5558 1.7344
C 1.4315 0.0664 0.4379
H 2.0782 0.3392 2.4918
O -3.6200 0.5906 -3.9328
H -4.0766 1.3763 -2.0712
H -0.4993 -3.2247 3.0462
H -2.5636 -0.0715 -5.5827
H 0.4857 -1.0347 2.7953
H 1.6527 -3.9581 2.3550
C 2.1718 2.2107 1.3702
C -2.4605 0.3712 -4.6097
H -1.8569 2.1458 -0.7038
C 1.0950 -3.4882 1.5460